Computed geometry (isolated molecules, Å, at the energy minimum):

26
C10H14OS
H 4.350 -0.690 -2.242
H -4.690 1.142 2.151
H -0.965 -0.454 -0.011
C 0.890 -0.703 -1.883
C 2.265 -0.665 -2.468
H 3.359 -0.863 -0.684
H -3.709 2.311 3.035
H 2.074 2.003 -1.654
H 0.276 -1.444 -2.410
H -0.491 -1.475 3.530
O 0.969 -1.004 -0.521
C 3.387 -0.741 -1.756
H 0.737 -2.387 1.686
C -1.767 -0.181 2.396
C -2.651 0.640 2.309
C -0.288 -1.307 0.069
H -0.739 -2.154 -0.464
C -3.716 1.628 2.187
C -0.726 -1.147 2.526
H 0.618 2.967 -1.327
C -0.043 -1.661 1.494
H 2.294 -0.537 -3.542
H -3.595 2.212 1.276
H 1.079 1.660 -0.217
S 0.018 0.874 -2.223
C 1.063 1.978 -1.257
SMILES: C=C[C@@H](OC/C=C\C#CC)SC

32
C15H15ClO
C 1.877 0.185 0.708
H -0.844 -2.102 4.487
H 2.052 1.003 1.393
C 1.404 -1.902 -1.072
Cl 3.842 -1.691 -2.215
H -0.634 3.149 1.104
H 1.056 0.145 -3.257
C 2.621 -1.233 -1.073
C -2.591 1.419 -0.805
H -0.540 -2.004 -0.184
C 0.055 0.201 -3.682
H -0.125 1.894 -0.039
H -3.645 1.312 -1.025
C 0.644 -0.462 0.718
C 0.420 -1.504 -0.177
C -0.903 0.645 -2.676
C -0.220 -0.719 3.027
C -2.214 1.910 0.387
H 1.231 -2.707 -1.771
C 2.870 -0.192 -0.189
O -0.441 1.342 1.942
H 0.680 -0.424 3.555
H -1.405 -0.375 1.297
C -1.679 1.013 -1.824
H 3.823 0.314 -0.210
H -2.977 2.170 1.110
H -0.211 -0.786 -4.056
C -0.791 2.116 0.797
C -0.437 -0.058 1.701
H 0.076 0.890 -4.525
C -1.046 -1.628 3.538
H -1.947 -1.921 3.015
SMILES: C=C[C@@H](OC/C=C\C#CC)c1ccc(Cl)cc1

26
C9H14N2O
H 1.212 3.868 0.139
C 0.457 -1.612 -1.104
C 1.709 2.723 -1.599
N 2.404 2.457 -2.488
C -0.828 -2.189 1.491
C 0.872 3.055 -0.486
C 0.238 -0.611 -0.003
C 0.313 -0.270 2.365
H 1.142 0.416 2.197
H -1.355 -1.343 -2.135
H -0.182 -2.583 -2.854
C -0.265 2.401 -0.221
C -0.814 1.260 -1.021
H -0.612 0.312 2.458
O -0.982 0.118 -0.200
H -0.176 1.039 -1.881
H 0.486 -0.794 3.303
H -0.840 -2.918 0.685
H -0.655 -2.712 2.430
C -0.406 -1.858 -2.086
H -0.835 2.691 0.652
N 0.256 -1.239 1.283
H -1.808 -1.701 1.537
H 1.403 -2.136 -1.055
H -1.806 1.520 -1.392
H 1.071 0.103 -0.014
SMILES: C=C[C@@H](OC/C=C\C#N)N(C)C

20
C7H8N2O3
O -1.350 -2.372 -0.375
H 1.154 -0.443 2.408
C -0.942 -0.580 2.331
C 1.441 0.156 -1.657
H 1.936 -0.804 -1.587
N -1.911 -1.538 0.306
C 2.074 1.174 -2.248
H -1.726 0.502 0.641
H -1.874 -0.730 2.859
O 0.133 -0.282 0.239
H -0.305 1.258 -1.076
C 0.067 0.231 -1.091
H 3.062 1.053 -2.667
C -1.081 -0.353 0.860
O -3.089 -1.531 0.619
N 1.012 3.526 -2.467
C 0.233 -0.595 2.951
H -0.607 -0.386 -1.691
C 1.486 2.474 -2.369
H 0.286 -0.759 4.016
SMILES: C=C[C@@H](OC/C=C\C#N)[N+](=O)[O-]

29
C14H12N2O
C -0.106 0.076 1.404
H -1.017 -0.988 -0.900
C -2.900 2.722 -2.846
C 2.982 -0.946 -0.255
H -1.658 -2.615 2.985
C -1.112 2.150 0.362
N 4.515 -3.814 -1.507
H -1.929 -0.234 2.574
C -0.830 0.791 0.280
C -2.198 2.065 -1.782
H -0.065 -2.609 2.040
H 2.509 0.541 1.188
H 0.324 0.836 2.071
C 2.793 -2.264 -0.354
C -1.798 2.793 -0.662
H 1.906 -2.731 0.047
C -0.921 -2.070 2.415
H -0.790 2.715 1.227
H 3.877 -0.493 -0.663
H 1.668 0.710 -0.355
C 2.009 -0.021 0.388
N -3.468 3.252 -3.705
C -1.067 -0.767 2.192
O 0.926 -0.752 0.908
H -2.017 3.848 -0.602
H -2.230 0.146 -2.745
C -1.238 0.069 -0.842
C -1.915 0.699 -1.872
C 3.751 -3.111 -0.992
SMILES: C=C[C@@H](OC/C=C/C#N)c1ccc(C#N)cc1